# Isomers (computed, isolated molecules, 298.15 K, ±1.2 kJ/mol)

## C3H8O4Si

isomer                relative enthalpy (kJ/mol)
COC(=O)CO[SiH2]O      23.6
O=C(O)C(O)(O)C[SiH3]  223.4
O=C(O)CO[SiH2]CO      166.0
O=C(OCO)OC[SiH3]      278.7
CC(=O)O[SiH2]OCO      0.0

## C3H2N4O3S

isomer                       relative enthalpy (kJ/mol)
O=[N+]([O-])c1nc(/C=N/O)ns1  0.0
O=[N+]([O-])c1nc(/C=N\O)ns1  8.4